## Computed conformers (isolated molecules, atoms numbered as in the SMILES, hydrogens last, ±0.004 eV)

### C#CCC(=N)OCCF

conformer: shape | ΔE (eV)
- 1: C2-C3-C4-N5 1°; C3-C4-O6-C7 -179°; C4-O6-C7-C8 80°; O6-C7-C8-F9 66° | 0.000
- 2: C2-C3-C4-N5 1°; C3-C4-O6-C7 -178°; C4-O6-C7-C8 179°; O6-C7-C8-F9 -69° | 0.007
- 3: C2-C3-C4-N5 0°; C3-C4-O6-C7 177°; C4-O6-C7-C8 83°; O6-C7-C8-F9 173° | 0.051

### CN(C)[C@@H]1CCC=C[C@@H]1C1CC1

- 1: C1-N2-C4-C5 -178°; C8-C9-C10-C11 -34° | 0.000
- 2: C1-N2-C4-C5 -168°; C8-C9-C10-C11 67° | 0.043
- 3: C1-N2-C4-C5 48°; C8-C9-C10-C11 -44° | 0.087
- 4: C1-N2-C4-C5 -145°; C8-C9-C10-C11 83° | 0.163

### CN(C)[C@@H]1CCC=C[C@H]1C1CC1

- 1: C1-N2-C4-C5 50°; C8-C9-C10-C11 -77° | 0.000
- 2: C1-N2-C4-C5 -58°; C8-C9-C10-C11 -83° | 0.028
- 3: C1-N2-C4-C5 -153°; C8-C9-C10-C11 -139° | 0.055
- 4: C1-N2-C4-C5 68°; C8-C9-C10-C11 42° | 0.130